## Bond strengths (calculated, gas phase, 298.15 K, ±1.9 kJ/mol)

### C=CCC1CCCC1 (allylcyclopentane)

bond,radicals formed,bond dissociation enthalpy (kJ/mol)
C-H,[CH]=CCC1CCCC1 + [H] (hydrogen atom),465
C-H,C=[C]CC1CCCC1 + [H] (hydrogen atom),450
C-C,[CH]=C (vinyl radical) + [CH2]C1CCCC1,420
C-H,C=CCC1[CH]CCC1 + [H] (hydrogen atom),404
C-H,C=CCC1C[CH]CC1 + [H] (hydrogen atom),402
C-H,C=CC[C]1CCCC1 + [H] (hydrogen atom),398
C-H,C=C[CH]C1CCCC1 + [H] (hydrogen atom),357
C-C,[CH2]C=C (allyl radical) + [CH]1CCCC1,299

### CC#CC1CCCC1 (propynylcyclopentane)

bond,radicals formed,bond dissociation enthalpy (kJ/mol)
C-C,[CH3] (methyl radical) + [C]#CC1CCCC1,523
C-C,[C]#CC + [CH]1CCCC1,506
C-H,CC#CC1[CH]CCC1 + [H] (hydrogen atom),407
C-H,CC#CC1C[CH]CC1 + [H] (hydrogen atom),404
C-H,[CH2]C#CC1CCCC1 + [H] (hydrogen atom),380
C-H,CC#C[C]1CCCC1 + [H] (hydrogen atom),354